Electron affinities of radicals, calculated (gas phase, 298.15 K, ±0.02 eV)

| radical | anion | electron affinity (eV) |
| --- | --- | --- |
| [NH]Cc1cnc(O)nc1 | [NH-]Cc1cnc(O)nc1 | 1.438 |
| N#C[CH]C1CSCS1 | N#C[CH-]C1CSCS1 | 2.101 |
| O=C(O)[CH]PC1CCC1 | O=C(O)[CH-]PC1CCC1 | 2.176 |
| [CH2]S(=O)(=O)C=C | C=CS([CH2-])(=O)=O | 2.338 |
| [S]C=CBr | [S-]C=CBr | 2.506 |
| NCc1cnc([O])nc1 | NCc1cnc([O-])nc1 | 3.221 |
| CC(C)C1=N[N]C=N1 | CC(C)c1nc[n-]n1 | 3.269 |
| [O]C(=O)CPC1CCC1 | O=C([O-])CPC1CCC1 | 3.557 |